Binding of pairs of molecules (computed, gas phase, best geometry found, against the relaxed molecules far apart, machine-learned potential, ±0.4 kJ/mol):

pair: binding energy (kJ/mol), closest contact
- O[C@@H](S)Cl with CC=O (acetaldehyde): 31.5, H···O 1.78 Å

14
O[C@@H](S)Cl and CC=O, binding energy 31.5 kJ/mol
O 1.5279 -0.4920 -0.7140
C 1.1653 -1.7333 -0.2997
S 1.7804 -2.0435 1.3793
Cl -0.6454 -1.9764 -0.3607
H 1.2003 0.1789 -0.0826
H 1.5523 -2.4614 -1.0013
H 1.0953 -3.1760 1.5672
C -1.3949 1.5516 -0.6349
C -0.6911 1.8241 0.6512
O 0.4152 1.4157 0.9346
H -1.7095 2.4968 -1.0782
H -2.2982 0.9775 -0.4237
H -0.7638 0.9953 -1.3204
H -1.2336 2.4427 1.3832